Computed enthalpies of isomers (isolated molecules, 298.15 K)

C12H15N5O3S3 (±1 kcal/mol):

isomer: ΔH relative to the lowest isomer listed (kcal/mol)
- CC(=O)N[C@]12O[C@](S)(/C=N/O)C[C@H]1N[C@@H](/N=C/c1cscn1)S2: 0.0
- CS[C@](C#CNN)(COc1ccsn1)O[C@@H](CO)c1nncs1: 63.4

C5H10OSi (±0.17 kcal/mol):

- C=C(/C=C/[SiH3])CO: 0.0
- C=C(/C=C\[SiH3])CO: 2.6

C4H6O3S (±0.18 kcal/mol):

- O=C(O)/C=C\[C@H](O)S: 1.6
- O=C(O)/C=C/[C@H](O)S: 0.0